## Computed bond lengths and angles of CN(C)/C(=C\CC#N)C1CC1 (isolated molecules, atoms numbered as in the SMILES, hydrogens last)

| bond | length (Å) |
| --- | --- |
| C1-N2 | 1.454 |
| N2-C3 | 1.460 |
| N2-C4 | 1.426 |
| C4=C5 | 1.340 |
| C5-C6 | 1.502 |
| C6-C7 | 1.466 |
| C7#N8 | 1.157 |
| C4-C9 | 1.486 |
| C9-C10 | 1.499 |
| C10-C11 | 1.500 |
| C11-C9 | 1.511 |

| angle | value (degrees) |
| --- | --- |
| C1-N2-C3 | 110.9 |
| C1-N2-C4 | 115.2 |
| C3-N2-C4 | 112.5 |
| N2-C4-C5 | 119.6 |
| N2-C4-C9 | 117.6 |
| C5-C4-C9 | 122.7 |
| C4-C5-C6 | 122.9 |
| C5-C6-C7 | 112.5 |
| C6-C7-N8 | 179.1 |
| C4-C9-C10 | 122.2 |
| C4-C9-C11 | 120.0 |
| C10-C9-C11 | 59.8 |
| C9-C10-C11 | 60.5 |
| C10-C11-C9 | 59.7 |